Relaxed molecules, calculated positions (Å). Atoms in the order of the SMILES, hydrogens last

**CC(C)NC(=O)NN**

Positions:
C1 1.708 1.519 -0.068
C2 0.460 0.966 0.594
C3 0.754 0.393 1.973
N4 -0.129 -0.034 -0.282
C5 -1.430 -0.381 -0.166
O6 -2.243 0.193 0.539
N7 -1.815 -1.496 -0.907
N8 -0.970 -1.942 -1.939
H9 2.445 0.728 -0.220
H10 2.164 2.280 0.562
H11 1.474 1.963 -1.034
H12 -0.284 1.755 0.696
H13 1.499 -0.401 1.903
H14 1.139 1.168 2.635
H15 -0.155 -0.015 2.411
H16 0.454 -0.636 -0.838
H17 -2.810 -1.511 -1.067
H18 -1.280 -1.599 -2.840
H19 -0.979 -2.950 -1.953

**C=CC/N=C\C=C/Br**

Positions:
C1 0.537 -0.092 2.192
C2 -0.753 -0.204 1.880
C3 -1.433 0.443 0.709
N4 -0.587 1.390 0.001
C5 0.181 0.960 -0.925
C6 0.360 -0.427 -1.354
C7 1.111 -0.819 -2.388
Br8 2.053 0.342 -3.527
H9 0.939 -0.593 3.059
H10 1.211 0.511 1.601
H11 -1.403 -0.805 2.506
H12 -2.296 0.998 1.078
H13 -1.828 -0.336 0.047
H14 0.783 1.701 -1.441
H15 -0.112 -1.215 -0.782
H16 1.238 -1.854 -2.657